Calculated enthalpies of homolysis of CC(=O)NCC(=O)c1cccc([N+](=O)[O-])c1 (gas phase, 298.15 K, machine-learned potential, ±3 kJ/mol)

| bond | radicals formed | enthalpy of homolysis (kJ/mol) |
| --- | --- | --- |
| C-H | CC(=O)NCC(=O)c1cc[c]c([N+](=O)[O-])c1 + hydrogen atom ([H]) | 485 |
| C-H | CC(=O)NCC(=O)c1[c]c([N+](=O)[O-])ccc1 + hydrogen atom ([H]) | 482 |
| C-H | CC(=O)NCC(=O)c1c[c]cc([N+](=O)[O-])c1 + hydrogen atom ([H]) | 476 |
| C-H | CC(=O)NCC(=O)c1[c]ccc([N+](=O)[O-])c1 + hydrogen atom ([H]) | 473 |
| N-H | CC(=O)[N]CC(=O)c1cccc([N+](=O)[O-])c1 + hydrogen atom ([H]) | 462 |
| C-C | CC(=O)NC[C]=O + O=[N+]([O-])c1c[c]ccc1 | 418 |
| C-H | [CH2]C(=O)NCC(=O)c1cccc([N+](=O)[O-])c1 + hydrogen atom ([H]) | 412 |
| C-N | acetyl radical (C[C]=O) + [NH]CC(=O)c1cccc([N+](=O)[O-])c1 | 407 |
| C-N | CC([NH])=O + [CH2]C(=O)c1cccc([N+](=O)[O-])c1 | 379 |
| C-C | methyl radical ([CH3]) + O=[C]NCC(=O)c1cccc([N+](=O)[O-])c1 | 374 |
| C-H | CC(=O)N[CH]C(=O)c1cccc([N+](=O)[O-])c1 + hydrogen atom ([H]) | 335 |
| C-C | [CH2]NC(C)=O + O=[C]c1cccc([N+](=O)[O-])c1 | 334 |
| C-N | CC(=O)NCC(=O)c1c[c]ccc1 + O=[N+][O-] | 301 |